Interaction energies, computed (isolated molecules, molecules kept rigid in the shapes that they have in contact, zero with the same shapes far apart, machine-learned potential, ±0.1 kcal/mol):

NC(=S)NCF and CC#N, H···N

distance (Å): energy (kcal/mol)
- 1.65: -4.4
- 1.85: -8.3
- 2.05: -9.2
- 2.25: -8.7
- 2.45: -7.7
- 2.75: -6.1
- 3.05: -4.8
- 3.55: -3.2
- 4.05: -2.2
- 5.05: -1.2
- 6.05: -0.7
- 8.05: -0.3

NCCCS and FC(F)F, N···C

- 2.88: -1.5
- 3.08: -3.5
- 3.28: -3.9
- 3.48: -3.7
- 3.68: -3.2
- 3.98: -2.4
- 4.28: -1.8
- 4.78: -1.0
- 5.28: -0.6
- 6.28: -0.3
- 7.28: -0.2
- 9.28: -0.1

CN and Cl, N···H

- 1.25: -3.8
- 1.45: -10.4
- 1.65: -11.8
- 1.85: -11.1
- 2.05: -9.6
- 2.35: -7.2
- 2.65: -5.2
- 3.15: -3.1
- 3.65: -1.9
- 4.65: -0.8
- 5.65: -0.4
- 7.65: -0.1

O/C=C/C[SiH3] and S, H···S

- 2.11: -1.9
- 2.31: -3.6
- 2.51: -4.0
- 2.71: -3.8
- 2.91: -3.3
- 3.21: -2.6
- 3.51: -2.0
- 4.01: -1.2
- 4.51: -0.8
- 5.51: -0.3
- 6.51: -0.1
- 8.51: 0.0

c1cc[nH+]cc1 and CC(C)C, H···C

- 2.03: -5.0
- 2.23: -7.2
- 2.43: -7.7
- 2.63: -7.4
- 2.83: -6.7
- 3.13: -5.6
- 3.43: -4.5
- 3.93: -3.0
- 4.43: -2.1
- 5.43: -1.0
- 6.43: -0.6
- 8.43: -0.2

C=COCCO and C#C, H···C

- 1.96: -2.1
- 2.16: -3.7
- 2.36: -4.1
- 2.56: -3.9
- 2.76: -3.4
- 3.06: -2.6
- 3.36: -1.9
- 3.86: -1.0
- 4.36: -0.6
- 5.36: -0.2
- 6.36: -0.1
- 8.36: 0.0